Deprotonation enthalpies (calculated, gas phase, 298.15 K, from a machine-learned potential, ±0.5 kcal/mol)

**COC1CC(c2ccccc2)OC1=O**

ion formed,atom,deprotonation enthalpy (kcal/mol)
CO[C-]1CC(c2ccccc2)OC1=O,C,366.1

**COC1CCC(=O)O1**

ion formed,atom,deprotonation enthalpy (kcal/mol)
COC1C[CH-]C(=O)O1,C,366.7

**CS(=O)(=O)C1CC(C#N)C(=O)O1**

ion formed,atom,deprotonation enthalpy (kcal/mol)
CS(=O)(=O)C1C[C-](C#N)C(=O)O1,C,324.9
[CH2-]S(=O)(=O)C1CC(C#N)C(=O)O1,C,346.1
CS(=O)(=O)[C-]1CC(C#N)C(=O)O1,C,349.1